Enthalpies of isomers, computed (isolated molecules, 298.15 K, machine-learned potential, ±1.9 kJ/mol)

C5H7ClO2:

isomer	enthalpy above the lowest of these (kJ/mol)
O=C1C[C@H](CCl)CO1	0.0
O=C(O)C/C=C/CCl	25.3
C=COC(=O)CCCl	64.1
C=CC(=O)OCCCl	65.3

C7H7NO3S:

isomer	enthalpy above the lowest of these (kJ/mol)
CC(=O)Oc1cscc1C(N)=O	0.0
O=C[C@H](Nc1cccs1)C(=O)O	85.6
O=[N+]([O-])c1cccc(OCS)c1	357.6